# Computed conformers of CC(=O)c1c(N)cc(SCNN)c(S(C)(=O)=O)c1CF (gas phase, atoms numbered as in the SMILES, hydrogens last, ±0.1 kcal/mol)

{"conformer": "1", "shape": "C1-C2-C4-C5 -123°; C4-C5-N6-H24 -169°; C7-C8-S9-C10 -69°; C8-S9-C10-N11 64°; S9-C10-N11-N12 50°; hydrogen bond N6-H···O3 2.03 Å", "relative_energy_kcal_per_mol": 0.00}
{"conformer": "2", "shape": "C1-C2-C4-C5 126°; C4-C5-N6-H24 27°; C7-C8-S9-C10 -100°; C8-S9-C10-N11 121°; S9-C10-N11-N12 -57°; hydrogen bond N6-H···O3 2.00 Å", "relative_energy_kcal_per_mol": 0.46}
{"conformer": "3", "shape": "C1-C2-C4-C5 -135°; C4-C5-N6-H24 -170°; C7-C8-S9-C10 -23°; C8-S9-C10-N11 82°; S9-C10-N11-N12 169°; hydrogen bond N6-H···O3 1.98 Å", "relative_energy_kcal_per_mol": 1.68}
{"conformer": "4", "shape": "C1-C2-C4-C5 -124°; C4-C5-N6-H24 -168°; C7-C8-S9-C10 89°; C8-S9-C10-N11 -67°; S9-C10-N11-N12 -80°; hydrogen bond N6-H···O3 2.02 Å", "relative_energy_kcal_per_mol": 2.77}
{"conformer": "5", "shape": "C1-C2-C4-C5 -123°; C4-C5-N6-H24 -167°; C7-C8-S9-C10 -76°; C8-S9-C10-N11 -54°; S9-C10-N11-N12 -173°; hydrogen bond N6-H···O3 2.02 Å; hydrogen bond N11-H···O16 2.15 Å", "relative_energy_kcal_per_mol": 3.13}